Calculated electron affinities of radicals (isolated molecules, 298.15 K, machine-learned potential, ±2 kJ/mol):

radical: anion, electron affinity (kJ/mol)
C=CC([SiH3])NC=C[CH]C#N: C=CC([SiH3])NC=C[CH-]C#N, 137.6
C=CC([SiH3])[N]C=CCC#N: C=CC([SiH3])[N-]C=CCC#N, 192.8
[C-]#[N+]C[CH]C#N: [C-]#[N+]C[CH-]C#N, 216.1
CN(C)c1cnc([S])nc1: CN(C)c1cnc([S-])nc1, 240.9
CCc1cccc(C(=O)[N]CSC)c1: CCc1cccc(C(=O)[N-]CSC)c1, 301.8
COC(=O)c1cccc(S(=O)(=O)[N]CCO)c1: COC(=O)c1cccc(S(=O)(=O)[N-]CCO)c1, 342.7
CN(C)c1ccc2ccc(C([O])=O)cc2n1: CN(C)c1ccc2ccc(C(=O)[O-])cc2n1, 346.1
[C]#Cc1ccncc1F: [C-]#Cc1ccncc1F, 362.0